**Bonds broken and formed (computed, isolated molecules, 298.15 K, bond dissociation enthalpies in kJ/mol, ±2 kJ/mol)**

C=Cc1c(C)cccc1O + hydrogen fluoride (F) → C=Cc1c(C)cccc1F + water (O); broken C-O in C=Cc1c(C)cccc1O 464.7, F-H in hydrogen fluoride (F) 570.3; formed C-F in C=Cc1c(C)cccc1F 521.4, O-H in water (O) 496.4; ΔH 1035.0 - 1017.8 = 17.2 kJ/mol

N#Cc1ncccc1[N+](=O)[O-] + chloromethane (CCl) → nitromethane (C[N+](=O)[O-]) + N#Cc1ncccc1Cl; broken N-C in N#Cc1ncccc1[N+](=O)[O-] 277.2, C-Cl in chloromethane (CCl) 349.7; formed N-C in nitromethane (C[N+](=O)[O-]) 253.2, C-Cl in N#Cc1ncccc1Cl 401.1; ΔH 626.9 - 654.3 = -27.4 kJ/mol